# Torsional energies, calculated (isolated molecules, the rest relaxed at each angle, atoms numbered as in the SMILES, hydrogens last, ±0.1 kcal/mol)

## O=C(O)[C@@H]1CO1

O1-C2-C4-C5 angle (degrees): energy (kcal/mol)
- 0: 1.0
- 60: 0.5
- 120: 3.9
- 180: 1.2
- 240: 0.4
- 300: 3.3

## Fc1ccc([C@@H]2C=COC2)cc1

C4-C5-C6-C7 angle (degrees): energy (kcal/mol)
- 0: 1.1
- 60: 0.0
- 120: 2.8
- 180: 1.1
- 240: 0.0
- 300: 2.8

## C=C(C)CC([SiH3])=S

C1-C2-C4-C5 angle (degrees): energy (kcal/mol)
- 0: 1.1
- 60: 1.6
- 120: 0.1
- 180: 4.6
- 240: 0.1
- 300: 1.6